## Calculated geometry (isolated molecules, Å, at the energy minimum)

21
C6H12O2Si
H -1.648 -0.304 -0.408
H -3.895 0.469 0.653
C -3.304 0.573 1.564
H 3.506 -3.002 -1.134
C 2.231 -0.594 -0.749
H 0.426 -0.556 -1.838
H -0.788 -0.727 1.060
H 4.322 -1.181 -2.440
C -1.057 0.112 0.411
H 2.727 -0.185 0.125
H 2.187 -2.162 -2.963
H -3.787 1.278 2.234
H -3.249 -0.412 2.026
H 0.519 1.855 1.429
Si 3.102 -1.784 -1.866
H -0.072 1.631 -0.726
C 0.978 -0.188 -0.976
C 0.218 0.769 -0.110
C -1.926 1.058 1.208
O 1.037 1.195 0.955
O -1.529 2.156 1.546
SMILES: CC(=O)C[C@@H](O)/C=C/[SiH3]

21
C6H12O2Si
C 0.147 -1.772 1.352
H -2.112 0.571 -1.297
H 0.732 -3.635 2.215
Si 0.997 2.902 -1.310
O 0.467 -1.134 2.335
H -1.387 0.494 1.089
C 0.235 -3.272 1.321
H 2.187 2.036 -1.339
H -1.246 -1.616 -0.256
C -0.354 -1.093 0.097
H 1.134 3.851 -2.441
H 0.963 3.708 -0.079
H -0.771 -3.690 1.266
C -1.175 1.001 -0.957
H 0.829 0.702 1.498
H 0.769 -3.601 0.430
C -0.635 0.393 0.297
H -1.131 2.300 -2.547
O 0.540 1.083 0.661
H 0.407 -1.215 -0.680
C -0.597 1.987 -1.655
SMILES: CC(=O)C[C@@H](O)/C=C\[SiH3]

30
C12H13NO4
C 2.942 0.222 2.302
C -2.377 -0.591 -3.676
C -1.475 0.528 -1.588
H -1.847 -2.478 -4.542
C 0.277 0.535 3.035
H -1.480 1.489 -2.118
C 0.601 0.366 1.685
O 4.783 0.279 4.286
H -0.760 0.654 3.316
H 3.982 0.092 2.048
O -3.378 0.088 -3.565
C 1.258 0.561 4.015
C 2.579 0.406 3.629
H 2.224 0.039 0.305
N 3.627 0.426 4.654
H -1.351 -1.077 -5.474
C 1.948 0.201 1.338
O 3.282 0.590 5.815
C -0.483 0.368 0.697
H 0.647 0.683 -1.058
C -0.334 0.530 -0.620
O -2.686 0.362 -0.885
C -2.158 -1.486 -4.865
H -1.488 0.257 1.084
H -1.297 -1.550 -2.120
C -1.290 -0.579 -2.624
H -0.320 -0.492 -3.122
H -3.379 0.427 -1.552
H 1.017 0.696 5.058
H -3.065 -1.546 -5.457
SMILES: CC(=O)C[C@@H](O)/C=C/c1ccc([N+](=O)[O-])cc1

30
C12H13NO4
H 2.743 -2.009 -1.126
C -0.214 1.004 1.196
O 1.304 -4.353 -3.842
C 1.063 -3.015 -1.981
H -2.106 -2.937 -0.858
H -1.761 2.423 0.667
C -1.047 -2.723 -0.919
H -0.729 -3.961 -2.660
C 1.681 -2.186 -1.058
O 3.069 -3.370 -3.060
H 1.381 -0.991 0.695
C 0.911 -1.612 -0.056
H 0.099 0.831 0.161
H -1.143 4.815 -0.290
C -0.558 4.849 0.630
O 1.261 3.322 0.709
C -1.196 -0.052 1.603
O 0.914 0.918 2.058
C -0.856 2.383 1.279
C 0.069 3.502 0.858
H -1.883 0.219 2.397
N 1.874 -3.625 -3.041
H -2.114 -1.908 1.422
H -1.245 5.094 1.440
C -0.465 -1.860 0.016
H -1.167 2.581 2.310
C -1.310 -1.273 1.067
H 1.506 1.625 1.772
C -0.292 -3.301 -1.928
H 0.211 5.609 0.541
SMILES: CC(=O)C[C@@H](O)/C=C\c1ccc([N+](=O)[O-])cc1

28
C12H14O2
H -0.241 -1.755 1.796
C -0.012 0.644 -3.437
H 0.971 -2.777 5.211
C 1.136 -1.645 3.406
C -1.835 2.046 -4.151
C -0.734 1.255 -4.456
H -3.070 2.822 -2.575
C -2.209 2.217 -2.820
H -0.437 1.112 -5.485
C 1.236 -0.285 1.266
H 1.842 0.463 1.794
H -0.009 -1.297 5.161
H 0.845 0.029 -3.677
H -0.530 -2.700 4.246
C 0.394 0.417 0.248
C 0.347 -2.149 4.582
H -0.362 -0.283 2.740
C 0.439 0.159 -1.061
C -1.487 1.606 -1.805
O 2.344 -1.764 3.351
H 1.149 -0.583 -1.405
O 2.082 -1.214 0.624
C 0.351 -0.983 2.296
H -2.402 2.520 -4.940
H 2.637 -1.579 1.322
C -0.369 0.815 -2.097
H -0.275 1.173 0.645
H -1.802 1.736 -0.779
SMILES: CC(=O)C[C@@H](O)/C=C/c1ccccc1